Geometry, calculated (gas phase, Å, at the energy minimum)

53
C18H30N4S
N 1.2226 4.7289 3.5774
H -1.6857 -2.4971 -2.9945
C -0.7162 3.6465 4.7703
H -1.7788 1.9769 0.6230
C -0.3417 2.2436 4.3123
H 1.4475 2.4437 -2.0840
C 0.5658 0.4752 -2.2214
H -1.8039 3.7192 4.8499
H 2.8193 3.5499 2.9917
H 1.2373 -3.4409 -0.9254
H -0.1403 -1.7682 0.3411
H 1.5979 -0.8936 -0.9759
H -2.0598 -5.0213 -2.9973
C -0.2212 4.7238 3.8077
C -0.4662 -0.9597 -0.3184
C 0.6018 -0.8315 -1.4252
C 0.6473 2.8687 0.7042
C 0.3515 -2.0750 -2.3108
H -0.0117 0.3209 1.2195
S 1.4525 2.0369 4.1884
H 1.8952 1.3508 -0.8016
H -0.2996 3.8218 5.7648
H 1.7037 4.9298 4.4456
H -0.4586 3.1763 -1.0407
H -2.0224 -3.9445 -0.8958
H 1.9121 -4.3390 -3.7024
C 1.3582 -3.1736 -1.9741
C -1.1322 -2.5114 -2.0500
N -0.0979 -4.5946 -3.3982
H -0.9391 -5.8511 -1.8877
H -0.6800 1.4900 5.0212
H 0.4589 -1.8123 -3.3656
H -0.7872 2.0175 3.3412
C -1.1237 -4.9137 -2.4319
N -0.7605 0.1665 0.5559
C 1.2409 -4.4298 -2.8479
H -0.0976 -5.2846 -4.1348
H -0.7028 4.5966 2.8364
C -1.6870 -1.4735 -1.0743
H -0.4959 5.7107 4.1777
H -0.4276 0.6549 -2.6434
H -2.4419 -1.8787 -0.3993
C -1.1488 1.4142 -0.0701
H 1.2320 0.3472 -3.0781
H -1.7680 1.1916 -0.9371
C 1.0540 1.6772 -1.4154
H 2.3652 -2.7657 -2.0883
C 1.1690 3.1722 1.7507
C 0.0016 2.3436 -0.5007
N -1.1824 -3.8432 -1.4481
H -2.1569 -0.6654 -1.6365
H 1.5663 -5.3039 -2.2670
C 1.7350 3.4770 3.0628

Structure: C(#C[C@H]1NCCCS1)[C@H]1CC[C@@H]2[C@H]3CCNCN[C@H]3C[C@@H]2NC1